# Computed electron affinities of radicals (gas phase, 298.15 K, ±0.5 kcal/mol)

radical,anion,electron affinity (kcal/mol)
[O]c1ccc(S)cn1,[O-]c1ccc(S)cn1,65.1
Oc1ccc([S])cn1,Oc1ccc([S-])cn1,56.3
[CH2]C(=O)C1CC(=O)N(N(C)C)C1,[CH2-]C(=O)C1CC(=O)N(N(C)C)C1,54.3
CC(=O)[C]1CC(=O)N(N(C)C)C1,CC(=O)[C-]1CC(=O)N(N(C)C)C1,45.2
CC(=O)C1[CH]C(=O)N(N(C)C)C1,CC(=O)C1[CH-]C(=O)N(N(C)C)C1,46.1